Proton affinities of O=C(C=CC(O)CCO)OC(F)(F)F, computed (isolated molecules, 298.15 K, ±0.6 kcal/mol):

ion formed	atom	proton affinity (kcal/mol)
O=C(C=CC([OH2+])CCO)OC(F)(F)F	O	210.3
O=C(C=CC(O)CC[OH2+])OC(F)(F)F	O	200.9
OCCC(O)C=CC(=[OH+])OC(F)(F)F	O	199.5